Calculated forces (kcal/mol/Å, ±0.2) and positions (Å), distorted molecules. Atoms in the order of the SMILES, hydrogens last

CS[C@@H]1C=CCC[C@H]1CCl

Energy above the relaxed shape: 244.7 kcal/mol

Forces:
C1 -48.1 150.4 -168.8
S2 -11.8 36.2 36.6
C3 61.1 -14.6 -122.2
C4 39.0 -58.9 192.4
C5 -14.8 60.1 -102.9
C6 -110.4 -171.1 12.8
C7 -46.2 337.5 -26.7
C8 -82.5 -59.8 65.3
C9 693.1 -192.5 253.4
Cl10 -18.5 18.2 3.8
H11 -35.2 -55.7 -7.0
H12 12.4 -74.3 129.5
H13 61.6 -32.6 15.5
H14 -0.4 45.0 45.9
H15 7.7 1.5 -23.2
H16 -5.2 10.6 -23.7
H17 87.7 -63.5 45.6
H18 -18.5 118.3 44.9
H19 -35.4 -43.8 12.3
H20 69.0 -171.8 -116.7
H21 23.5 -4.4 -18.5
H22 -538.4 200.9 -232.9
H23 -89.6 -35.5 -15.2

Positions:
C1 -2.605 0.970 0.443
S2 -2.328 -0.135 -1.044
C3 -0.703 -0.638 -0.567
C4 -0.678 -1.333 0.645
C5 0.288 -1.344 1.753
C6 1.620 -0.291 1.425
C7 1.809 -0.381 0.052
C8 0.544 0.465 -0.743
C9 0.464 1.034 -2.142
Cl10 1.193 -0.321 -3.227
H11 -1.896 1.963 0.432
H12 -2.471 0.578 1.303
H13 -3.715 1.452 0.279
H14 -0.542 -1.493 -1.459
H15 -1.578 -1.871 1.008
H16 0.205 -1.897 2.714
H17 2.327 -0.835 1.846
H18 1.516 0.383 2.125
H19 2.668 0.535 -0.186
H20 2.150 -0.941 -0.593
H21 0.134 1.210 0.003
H22 -0.219 1.278 -2.438
H23 1.558 1.803 -2.103

Bond to hydrogen, length, relaxed length, force on H away from its neighbour:
C1–H11 1.220 1.088 -65.7
C1–H12 0.955 1.087 148.9
C1–H13 1.221 1.087 -70.9
C3–H14 1.246 1.094 -63.8
C4–H15 1.110 1.083 -14.6
C5–H16 1.112 1.083 -25.4
C6–H17 0.986 1.091 117.3
C6–H18 0.977 1.095 115.7
C7–H19 1.278 1.092 -57.5
C7–H20 0.920 1.092 212.0
C8–H21 1.131 1.097 -23.6
C9–H22 0.783 1.086 620.0
C9–H23 1.338 1.087 -94.1

O=C[C@@H](O)CCCO

Energy above the relaxed shape: 43.1 kcal/mol

Forces:
O1 8.3 5.9 11.7
C2 -93.1 -36.3 26.6
C3 5.9 280.9 99.5
O4 -5.6 -11.5 -30.6
C5 38.4 -24.0 51.2
C6 25.7 -89.5 28.1
C7 -61.0 61.6 -27.5
O8 45.9 4.3 50.5
H9 38.4 10.9 -54.0
H10 5.5 -222.6 -71.2
H11 12.4 5.3 10.2
H12 -1.7 -11.6 -3.9
H13 15.1 9.9 -35.2
H14 -22.2 14.5 -25.0
H15 -12.9 55.8 7.6
H16 18.4 -27.3 -1.3
H17 16.1 -12.0 4.9
H18 -33.6 -14.4 -41.7

Positions:
O1 3.084 0.586 1.283
C2 2.584 0.284 0.244
C3 1.057 -0.334 0.165
O4 0.577 -0.260 1.544
C5 0.163 0.632 -0.754
C6 -1.149 0.041 -1.140
C7 -2.057 -0.226 0.069
O8 -1.817 -1.343 0.829
H9 2.993 0.384 -0.693
H10 1.102 -1.214 -0.069
H11 1.308 0.075 2.054
H12 0.076 1.595 -0.215
H13 0.783 0.793 -1.587
H14 -1.603 0.663 -1.849
H15 -0.935 -1.061 -1.558
H16 -2.215 0.757 0.631
H17 -3.092 -0.304 -0.355
H18 -1.119 -1.090 1.534

Bond to hydrogen, length, relaxed length, force on H away from its neighbour:
C2–H9 1.027 1.100 65.6
C3–H10 0.912 1.099 233.4
O4–H11 0.952 0.968 16.8
C5–H12 1.107 1.093 -11.9
C5–H13 1.051 1.094 38.3
C6–H14 1.047 1.094 35.2
C6–H15 1.198 1.093 -56.3
C7–H16 1.143 1.095 -26.7
C7–H17 1.121 1.090 -15.9
O8–H18 1.024 0.963 -55.2

CS(=O)(=O)C(=O)C(=O)c1ccc(C#N)cc1

Energy above the relaxed shape: 25.2 kcal/mol

Forces:
C1 0.4 0.1 -0.4
S2 1.8 -0.4 -0.3
O3 -1.3 0.5 0.1
O4 -0.3 -0.1 0.3
C5 -0.2 -0.1 0.2
O6 -0.1 0.2 0.0
C7 1.2 0.0 -1.2
O8 0.1 0.5 0.3
C9 14.5 0.2 -17.0
C10 -4.8 18.1 19.7
C11 30.2 -20.4 -50.4
C12 -132.7 143.9 272.1
C13 5.0 -37.8 -34.7
N14 -4.0 -1.4 3.5
C15 98.9 -74.9 -179.0
C16 -14.6 -29.7 -6.7
H17 -0.1 -0.2 0.1
H18 -0.3 0.1 0.1
H19 -0.1 0.0 0.1
H20 -0.5 -1.0 -0.3
H21 6.8 6.2 -3.1
H22 0.9 -3.2 -3.9
H23 -0.8 -0.7 0.3

Positions:
C1 -0.672 -2.627 -3.282
S2 -0.636 -1.203 -2.248
O3 -1.965 -0.732 -2.008
O4 0.384 -0.309 -2.715
C5 -0.022 -1.900 -0.654
O6 0.718 -2.841 -0.654
C7 -0.606 -1.268 0.623
O8 -1.450 -1.915 1.196
C9 -0.107 0.049 1.065
C10 -0.673 0.625 2.205
C11 -0.227 1.857 2.647
C12 0.865 2.441 1.813
C13 1.258 3.790 2.404
N14 1.630 4.821 2.776
C15 1.359 1.940 0.808
C16 0.906 0.703 0.367
H17 -1.410 -3.323 -2.894
H18 0.321 -3.066 -3.311
H19 -0.963 -2.260 -4.263
H20 -1.459 0.096 2.723
H21 -0.655 2.320 3.524
H22 2.141 2.461 0.276
H23 1.336 0.271 -0.528

Bond to hydrogen, length, relaxed length, force on H away from its neighbour:
C1–H17 1.086 1.086 0.2
C1–H18 1.086 1.086 -0.3
C1–H19 1.087 1.087 -0.1
C10–H20 1.080 1.080 0.7
C11–H21 1.080 1.080 -2.6
C15–H22 1.080 1.080 1.0
C16–H23 1.083 1.083 -0.3

O=CC[C@@H](Br)CB(O)O

Energy above the relaxed shape: 15.8 kcal/mol

Forces:
O1 -46.8 -68.6 57.7
C2 30.0 71.0 -85.5
C3 11.4 33.1 -27.0
C4 32.3 -65.8 8.6
Br5 -19.3 14.8 17.4
C6 -26.9 53.6 16.0
B7 66.6 -34.0 -17.5
O8 -27.1 -5.5 -10.7
O9 -21.8 0.0 -3.7
H10 23.9 -9.2 37.7
H11 -22.1 13.6 7.3
H12 -6.6 -8.0 7.0
H13 6.6 5.8 -16.7
H14 -3.9 -2.8 -19.5
H15 3.0 -21.8 4.9
H16 1.5 10.0 11.2
H17 -0.7 13.7 13.0

Positions:
O1 -2.698 -2.449 0.855
C2 -2.179 -1.660 0.190
C3 -0.845 -1.017 0.509
C4 -0.842 0.506 0.017
Br5 -2.250 1.454 0.823
C6 0.533 1.086 0.312
B7 1.715 0.637 -0.546
O8 3.049 0.973 -0.280
O9 1.586 -0.257 -1.574
H10 -2.691 -1.315 -0.843
H11 -0.008 -1.565 -0.019
H12 -0.607 -0.998 1.564
H13 -1.117 0.480 -1.016
H14 0.756 1.021 1.409
H15 0.459 2.206 0.137
H16 3.168 1.502 0.495
H17 2.345 -0.602 -2.059

Bond to hydrogen, length, relaxed length, force on H away from its neighbour:
C2–H10 1.203 1.107 -45.2
C3–H11 1.131 1.095 -26.3
C3–H12 1.082 1.089 5.2
C4–H13 1.069 1.088 14.3
C6–H14 1.121 1.094 -19.7
C6–H15 1.136 1.095 -22.4
O8–H16 0.946 0.957 15.0
O9–H17 0.965 0.961 -12.0

CN(C)/C=C/C=C/C=C\Oc1ccccc1

Energy above the relaxed shape: 196.8 kcal/mol

Forces:
C1 37.3 116.5 46.3
N2 90.6 -35.0 -23.2
C3 -67.6 -59.5 325.6
C4 61.7 93.7 -4.8
C5 -148.2 -99.3 -53.0
C6 160.8 -130.9 180.7
C7 -47.2 266.8 -185.2
C8 -38.4 -148.7 57.2
C9 -18.9 -25.0 34.2
O10 -3.7 119.3 -28.1
C11 -37.1 -93.6 -45.7
C12 -3.2 59.2 64.0
C13 -39.4 -129.0 -131.4
C14 80.0 -89.3 87.7
C15 -44.0 220.4 3.7
C16 26.8 -191.9 -26.1
H17 -66.1 -125.4 -7.6
H18 26.6 -6.6 -2.4
H19 -24.7 10.5 -9.7
H20 -29.9 14.1 -229.7
H21 -2.7 7.3 -35.6
H22 24.8 41.1 -46.6
H23 -44.5 -10.0 -16.8
H24 59.6 -6.4 57.0
H25 -39.1 8.1 -50.9
H26 57.6 -12.8 32.7
H27 2.2 19.0 -1.6
H28 19.5 41.2 -33.7
H29 17.6 28.0 14.8
H30 23.0 22.8 56.0
H31 -24.4 90.1 -17.0
H32 -11.6 -17.0 -30.6
H33 2.6 22.3 20.0

Positions:
C1 -0.417 -5.132 3.397
N2 -0.673 -4.393 2.212
C3 -1.929 -4.237 1.683
C4 0.310 -3.563 1.871
C5 0.139 -2.329 1.224
C6 1.033 -1.480 0.657
C7 0.867 -0.433 0.066
C8 1.975 0.779 -0.277
C9 1.780 1.668 -1.209
O10 0.563 1.682 -1.782
C11 0.256 3.201 -2.085
C12 -0.512 3.281 -3.275
C13 -1.023 4.685 -3.487
C14 -0.677 5.756 -2.816
C15 0.225 5.413 -1.697
C16 0.608 4.307 -1.221
H17 -0.934 -5.942 3.481
H18 -0.926 -4.533 4.221
H19 0.662 -5.320 3.625
H20 -2.085 -4.213 0.788
H21 -2.418 -3.478 2.362
H22 -2.525 -5.178 2.218
H23 1.360 -3.649 2.353
H24 -0.948 -2.235 0.513
H25 2.057 -1.596 1.357
H26 -0.198 -0.206 -0.469
H27 2.915 0.484 0.183
H28 2.495 2.421 -1.124
H29 -0.911 2.390 -3.829
H30 -1.638 4.630 -4.509
H31 -0.931 6.684 -3.039
H32 0.537 6.278 -1.011
H33 1.277 3.978 -0.457

Bond to hydrogen, length, relaxed length, force on H away from its neighbour:
C1–H17 0.965 1.089 140.1
C1–H18 1.139 1.096 -17.1
C1–H19 1.119 1.088 -27.6
C3–H20 0.909 1.088 231.7
C3–H21 1.130 1.097 -15.3
C3–H22 1.236 1.087 -63.4
C4–H23 1.159 1.085 -46.6
C5–H24 1.302 1.082 -81.3
C6–H25 1.246 1.088 -61.5
C7–H26 1.213 1.083 -67.4
C8–H27 1.087 1.082 -3.9
C9–H28 1.042 1.081 40.4
C12–H29 1.122 1.081 -35.8
C13–H30 1.194 1.081 -60.8
C14–H31 0.988 1.080 94.8
C15–H32 1.147 1.081 -34.3
C16–H33 1.067 1.081 9.1

CC(=O)OC(=O)CS

Energy above the relaxed shape: 11.4 kcal/mol

Forces:
C1 -1.0 -0.3 -0.3
C2 2.4 0.6 5.5
O3 0.1 -0.1 -1.8
O4 -21.8 -10.4 -4.8
C5 -191.2 26.7 -139.7
O6 219.2 -20.1 148.3
C7 -7.3 2.1 -6.5
S8 0.1 0.7 -0.7
H9 0.0 0.2 -0.2
H10 0.1 -0.2 -0.1
H11 -0.3 -0.1 0.1
H12 -0.1 0.7 -0.1
H13 0.1 0.1 0.2
H14 -0.1 -0.1 0.2

Positions:
C1 -1.733 -1.574 0.349
C2 -0.478 -1.046 -0.262
O3 -0.213 -1.006 -1.428
O4 0.387 -0.635 0.723
C5 1.447 0.212 0.450
O6 2.349 0.128 1.067
C7 1.253 1.275 -0.603
S8 -0.306 2.181 -0.452
H9 -1.492 -2.288 1.133
H10 -2.270 -0.744 0.805
H11 -2.342 -2.036 -0.419
H12 1.227 0.811 -1.585
H13 2.102 1.947 -0.538
H14 -0.013 2.782 0.707

Bond to hydrogen, length, relaxed length, force on H away from its neighbour:
C1–H9 1.087 1.087 -0.3
C1–H10 1.089 1.089 -0.2
C1–H11 1.084 1.084 0.1
C7–H12 1.086 1.086 -0.2
C7–H13 1.085 1.085 0.2
S8–H14 1.338 1.338 0.1